Proton affinities, computed (isolated molecules, 298.15 K, ±0.5 kcal/mol):

**CS(=O)(=O)C(N)C(=O)NCBr**

ion formed                    atom  proton affinity (kcal/mol)
CS(=O)(=O)C(N)C(=[OH+])NCBr   O     207.5
CS(=O)(=O)C([NH3+])C(=O)NCBr  N     207.4

**CS(=O)(=O)C(N)C(=O)NCC#N**

ion formed                     atom  proton affinity (kcal/mol)
CS(=O)(=O)C([NH3+])C(=O)NCC#N  N     205.9
CS(=O)(=O)C(N)C(=[OH+])NCC#N   O     204.6
CS(=O)(=[OH+])C(N)C(=O)NCC#N   O     193.2
CS(=O)(=O)C(N)C(=O)NCC#[NH+]   N     191.2

**CS(=O)(=O)C(N)C(=O)NCC(=O)O**

ion formed                        atom  proton affinity (kcal/mol)
CS(=O)(=O)C([NH3+])C(=O)NCC(=O)O  N     211.6
CS(=O)(=O)C(N)C(=[OH+])NCC(=O)O   O     210.4
CS(=O)(=[OH+])C(N)C(=O)NCC(=O)O   O     202.7

**CS(=O)(=O)C(N)C(=O)NCC=O**

ion formed                     atom  proton affinity (kcal/mol)
CS(=O)(=O)C(N)C(=[OH+])NCC=O   O     211.4
CS(=O)(=O)C([NH3+])C(=O)NCC=O  N     211.3
CS(=O)(=[OH+])C(N)C(=O)NCC=O   O     202.5

**CS(=O)(=O)C(N)C(=O)NCCN**

ion formed                    atom  proton affinity (kcal/mol)
CS(=O)(=O)C(N)C(=O)NCC[NH3+]  N     232.6
CS(=O)(=O)C([NH3+])C(=O)NCCN  N     217.3

**CS(=O)(=O)C(N)C(=O)NCCO**

ion formed                    atom  proton affinity (kcal/mol)
CS(=O)(=O)C(N)C(=[OH+])NCCO   O     216.1
CS(=O)(=O)C([NH3+])C(=O)NCCO  N     214.1